Conformers, computed (gas phase, atoms numbered as in the SMILES, hydrogens last, ±0.004 eV)

C[C@H](CCF)OP(=O)(O)O

conformer	shape	energy above the lowest (eV)
1	C1-C2-C3-C4 -180°; C2-C3-C4-F5 79°; C1-C2-O6-P7 -138°; C2-O6-P7-O8 -7°; O6-P7-O9-H19 59°	0.000
2	C1-C2-C3-C4 -169°; C2-C3-C4-F5 -53°; C1-C2-O6-P7 -106°; C2-O6-P7-O8 -172°; O6-P7-O9-H19 -42°	0.040
3	C1-C2-C3-C4 -70°; C2-C3-C4-F5 -83°; C1-C2-O6-P7 -160°; C2-O6-P7-O8 1°; O6-P7-O9-H19 -118°	0.062
4	C1-C2-C3-C4 177°; C2-C3-C4-F5 -178°; C1-C2-O6-P7 -97°; C2-O6-P7-O8 48°; O6-P7-O9-H19 49°	0.116
5	C1-C2-C3-C4 74°; C2-C3-C4-F5 -69°; C1-C2-O6-P7 -146°; C2-O6-P7-O8 -48°; O6-P7-O9-H19 -153°	0.118

C[C@H]1CC[C@H](CN)CC[C@@H](C(N)=O)C1

conformer	shape	energy above the lowest (eV)
1	C4-C5-C6-N7 -180°; C5-C6-N7-H26 -175°; C9-C10-C11-N12 -83°; C10-C11-N12-H33 6°	0.000
2	C4-C5-C6-N7 56°; C5-C6-N7-H26 64°; C9-C10-C11-N12 -122°; C10-C11-N12-H33 -176°	0.025
3	C4-C5-C6-N7 168°; C5-C6-N7-H26 72°; C9-C10-C11-N12 -116°; C10-C11-N12-H33 6°	0.047
4	C4-C5-C6-N7 -59°; C5-C6-N7-H26 167°; C9-C10-C11-N12 144°; C10-C11-N12-H33 174°	0.073
5	C4-C5-C6-N7 179°; C5-C6-N7-H26 178°; C9-C10-C11-N12 130°; C10-C11-N12-H33 175°	0.078

C[C@H]1CC[C@@H](CN)CC[C@@H](C(N)=O)C1

conformer	shape	energy above the lowest (eV)
1	C4-C5-C6-N7 -63°; C5-C6-N7-H26 171°; C9-C10-C11-N12 -96°; C10-C11-N12-H33 2°	0.000
2	C4-C5-C6-N7 -170°; C5-C6-N7-H26 -69°; C9-C10-C11-N12 -85°; C10-C11-N12-H33 6°	0.016
3	C4-C5-C6-N7 -64°; C5-C6-N7-H26 174°; C9-C10-C11-N12 -163°; C10-C11-N12-H33 9°	0.033
4	C4-C5-C6-N7 -171°; C5-C6-N7-H26 58°; C9-C10-C11-N12 -90°; C10-C11-N12-H33 176°	0.040
5	C4-C5-C6-N7 -56°; C5-C6-N7-H26 -168°; C9-C10-C11-N12 -162°; C10-C11-N12-H33 177°	0.040

N#Cc1ccc(C[C@H](CC(=O)O)N=O)cc1

conformer	shape	energy above the lowest (eV)
1	C5-C6-C7-C8 81°; C6-C7-C8-C9 -169°; C7-C8-C9-C10 73°; C8-C9-C10-O11 3°; C9-C10-O12-H24 -179°	0.000
2	C5-C6-C7-C8 -74°; C6-C7-C8-C9 -66°; C7-C8-C9-C10 176°; C8-C9-C10-O11 -8°; C9-C10-O12-H24 179°	0.006
3	C5-C6-C7-C8 -104°; C6-C7-C8-C9 39°; C7-C8-C9-C10 63°; C8-C9-C10-O11 4°; C9-C10-O12-H24 -179°	0.012
4	C5-C6-C7-C8 -78°; C6-C7-C8-C9 -61°; C7-C8-C9-C10 -63°; C8-C9-C10-O11 60°; C9-C10-O12-H24 -180°	0.018
5	C5-C6-C7-C8 -81°; C6-C7-C8-C9 -66°; C7-C8-C9-C10 -61°; C8-C9-C10-O11 73°; C9-C10-O12-H24 178°	0.037

Cc1ccc(Cc2cccc(O)c2)cc1

conformer	shape	energy above the lowest (eV)
1	C4-C5-C6-C7 -60°; C5-C6-C7-C8 126°; C10-C11-O12-H26 -179°	0.000
2	C4-C5-C6-C7 -113°; C5-C6-C7-C8 -150°; C10-C11-O12-H26 179°	0.000
3	C4-C5-C6-C7 -64°; C5-C6-C7-C8 -65°; C10-C11-O12-H26 1°	0.012
4	C4-C5-C6-C7 67°; C5-C6-C7-C8 49°; C10-C11-O12-H26 179°	0.018
5	C4-C5-C6-C7 -117°; C5-C6-C7-C8 63°; C10-C11-O12-H26 179°	0.018